# Electron affinities of radicals, calculated (gas phase, 298.15 K, from a machine-learned potential, ±0.5 kcal/mol)

| radical | anion | electron affinity (kcal/mol) |
| --- | --- | --- |
| CP(C)[C](C(=O)O)C(=O)O | CP(C)[C-](C(=O)O)C(=O)O | 79.1 |
| CP(C)C(C([O])=O)C(=O)O | CP(C)C(C(=O)[O-])C(=O)O | 106.4 |
| [CH2]S(=O)(=O)C(C(=O)O)C(=O)O | [CH2-]S(=O)(=O)C(C(=O)O)C(=O)O | 78.9 |
| CS(=O)(=O)[C](C(=O)O)C(=O)O | CS(=O)(=O)[C-](C(=O)O)C(=O)O | 100.3 |
| CS(=O)(=O)C(C([O])=O)C(=O)O | CS(=O)(=O)C(C(=O)[O-])C(=O)O | 114.4 |
| CS(=O)[C](C(=O)O)C(=O)O | CS(=O)[C-](C(=O)O)C(=O)O | 87.6 |
| CS(=O)C(C([O])=O)C(=O)O | CS(=O)C(C(=O)[O-])C(=O)O | 102.1 |